# Vibrations (calculated, gas phase, harmonic)

## COc1ccc(/C=C\CCN)cc1, C11H15NO

Harmonic vibrations (cm^-1): 47, 66, 76, 108, 135, 153, 227, 238, 270, 287, 320, 343, 397, 422, 430, 512, 516, 557, 630, 647, 722, 757, 776, 828, 835, 854, 856, 900, 907, 970, 988, 1004, 1006, 1031, 1083, 1106, 1120, 1133, 1169, 1183, 1206, 1208, 1213, 1226, 1280, 1292, 1341, 1342, 1352, 1356, 1426, 1438, 1456, 1480, 1492, 1506, 1518, 1521, 1555, 1620, 1652, 1661, 1695, 2977, 3021, 3035, 3078, 3088, 3112, 3128, 3148, 3157, 3174, 3187, 3204, 3217, 3492, 3582
Zero-point energy: 151.6 kcal/mol
Entropy at 298.15 K (vibrations below 60 cm^-1 counted as 60): 469.7 J/(mol K)
Rotational constants (GHz): 1.590, 0.390, 0.330

## COc1ccc(/C=C/CCO)cc1, C11H14O2

Harmonic vibrations (cm^-1): 17, 47, 66, 99, 109, 164, 194, 241, 266, 300, 316, 377, 388, 418, 423, 469, 499, 545, 582, 648, 727, 766, 812, 828, 847, 864, 880, 927, 949, 976, 996, 1016, 1029, 1083, 1094, 1124, 1135, 1183, 1196, 1206, 1214, 1223, 1242, 1285, 1319, 1330, 1342, 1350, 1377, 1381, 1430, 1454, 1480, 1480, 1507, 1517, 1521, 1555, 1624, 1661, 1703, 3003, 3022, 3035, 3091, 3091, 3106, 3134, 3144, 3160, 3175, 3190, 3209, 3221, 3800
Zero-point energy: 143.2 kcal/mol
Entropy at 298.15 K (vibrations below 60 cm^-1 counted as 60): 474.6 J/(mol K)
Rotational constants (GHz): 2.644, 0.275, 0.267